**Reaction energies (computed, gas phase, 298.15 K, machine-learned potential, ±3 kJ/mol)**

reaction: heat of reaction (kJ/mol)
- C#Cc1ccc2ccc(C=C)cc2n1 + nitric acid, O[N+](=O)[O-] = C#Cc1ccc2ccc(C=C)c([N+](=O)[O-])c2n1 + water, O: -97.4
- C#Cc1ccc2ccc(C=C)cc2n1 + hydrogen, [H][H] = C=Cc1ccc2ccc(C=C)nc2c1: -183.7
- C#Cc1ccc2ccc(C=C)cc2n1 + water, O = C#Cc1ccc2ccc(CCO)cc2n1: -30.0
- C#Cc1ccc2ccc(C=C)cc2n1 + hydrogen bromide, Br = C#Cc1ccc2ccc(C(C)Br)cc2n1: -68.1